**Computed heats of reaction (gas phase, 298.15 K, machine-learned potential, ±3 kJ/mol)**

{"reaction": "CCC(N)(C#N)c1ccc(F)cc1 + chlorine, ClCl -> CC(Cl)C(N)(C#N)c1ccc(F)cc1 + hydrogen chloride, Cl", "reaction_enthalpy_kj_per_mol": -125}
{"reaction": "CCC(N)(C#N)c1ccc(N)cc1 + chlorine, ClCl -> N#CC(N)(CCCl)c1ccc(N)cc1 + hydrogen chloride, Cl", "reaction_enthalpy_kj_per_mol": -115}
{"reaction": "CCCC(N)(C#N)C(C)(C)C + chlorine, ClCl -> CC(Cl)CC(N)(C#N)C(C)(C)C + hydrogen chloride, Cl", "reaction_enthalpy_kj_per_mol": -129}
{"reaction": "CCCC(N)(C#N)OC + methane, C -> propane, CCC + COC(C)(N)C#N", "reaction_enthalpy_kj_per_mol": 12}
{"reaction": "CN(C)C(N)(C#N)CC#N + methane, C -> hydrogen cyanide, C#N + CCC(N)(C#N)N(C)C", "reaction_enthalpy_kj_per_mol": 32}
{"reaction": "CN(C)C(N)(C#N)CN + methane, C -> ethylamine, CCN + CN(C)C(N)C#N", "reaction_enthalpy_kj_per_mol": 26}
{"reaction": "CN(C)CC(N)(C#N)CO + chlorine, ClCl -> CN(C)CC(N)(C#N)C(O)Cl + hydrogen chloride, Cl", "reaction_enthalpy_kj_per_mol": -132}
{"reaction": "COC(=O)C(C)(N)C#N + water, O -> CC(N)(C#N)C(=O)O + methanol, CO", "reaction_enthalpy_kj_per_mol": 24}